Acidities, calculated (isolated molecules, 298.15 K, machine-learned potential, ±2 kJ/mol):

CC(C)(C)CC(=O)c1cccc(F)c1:

| ion formed | atom | deprotonation enthalpy (kJ/mol) |
| --- | --- | --- |
| CC(C)(C)[CH-]C(=O)c1cccc(F)c1 | C | 1479.9 |

CS(=O)(=O)CC(O)CS(C)(=O)=O:

| ion formed | atom | deprotonation enthalpy (kJ/mol) |
| --- | --- | --- |
| CS(=O)(=O)CC([O-])CS(C)(=O)=O | O | 1446.9 |
| CS(=O)(=O)[CH-]C(O)CS(C)(=O)=O | C | 1463.0 |
| [CH2-]S(=O)(=O)CC(O)CS(C)(=O)=O | C | 1478.7 |

O=C(O)NC1CO1:

| ion formed | atom | deprotonation enthalpy (kJ/mol) |
| --- | --- | --- |
| O=C([O-])NC1CO1 | O | 1420.3 |
| O=C(O)[N-]C1CO1 | N | 1457.9 |

FC(F)(F)C=CS:

| ion formed | atom | deprotonation enthalpy (kJ/mol) |
| --- | --- | --- |
| FC(F)(F)C=C[S-] | S | 1383.1 |

OB(O)CCCCl:

| ion formed | atom | deprotonation enthalpy (kJ/mol) |
| --- | --- | --- |
| [O-]B(O)CCCCl | O | 1467.5 |

CS(=O)c1nccc(F)n1:

| ion formed | atom | deprotonation enthalpy (kJ/mol) |
| --- | --- | --- |
| [CH2-]S(=O)c1nccc(F)n1 | C | 1533.2 |